Deprotonation enthalpies of CNC(=O)O (calculated, gas phase, 298.15 K, from a machine-learned potential, ±0.4 kcal/mol):

ion formed	atom	deprotonation enthalpy (kcal/mol)
CNC(=O)[O-]	O	348.4
C[N-]C(=O)O	N	359.6